## Calculated molecules in contact (isolated molecules, best geometry found, against the relaxed molecules far apart, ±0.4 kJ/mol)

pair: energy gained on contact (kJ/mol)
- CCC=N with ethanol, CCO: 31.2
- O=C(O)OC[SiH3] with methanol, CO: 28.3

20
CCC=N and CCO, energy gained on contact 31.2 kJ/mol
C -1.11 -2.06 2.41
C 0.20 -1.29 2.30
C 0.20 -0.20 1.28
N -0.75 0.16 0.51
H -1.03 -2.83 3.17
H -1.93 -1.40 2.69
H -1.37 -2.54 1.47
H 1.02 -1.97 2.06
H 0.46 -0.85 3.26
H 1.13 0.36 1.18
H -1.59 -0.41 0.67
C 0.10 1.28 -3.13
C 1.13 1.53 -2.04
O 0.59 2.23 -0.95
H 0.55 0.76 -3.98
H -0.32 2.22 -3.48
H -0.71 0.66 -2.75
H 1.94 2.14 -2.43
H 1.56 0.57 -1.72
H -0.07 1.65 -0.53

18
O=C(O)OC[SiH3] and CO, energy gained on contact 28.3 kJ/mol
O -0.68 0.30 1.61
C -0.17 1.40 1.64
O -0.47 2.34 2.54
O 0.75 1.87 0.83
C 1.18 0.97 -0.23
Si 0.08 1.14 -1.76
H -1.15 1.96 3.10
H 1.19 -0.05 0.15
H 2.20 1.27 -0.45
H 0.33 2.48 -2.32
H -1.34 1.04 -1.37
H 0.47 0.12 -2.75
C -0.27 -2.81 -0.22
O -0.84 -1.56 -0.56
H -0.14 -3.36 -1.15
H 0.70 -2.70 0.26
H -0.92 -3.38 0.44
H -0.93 -1.04 0.24